Calculated reaction enthalpies from bond strengths (isolated molecules, 298.15 K, bond dissociation enthalpies in kJ/mol, from a machine-learned potential, ±2 kJ/mol):

FC1CCC1c1ccccc1 + O (water) -> OC1CCC1F + c1ccccc1 (benzene)
Broken: C-C in FC1CCC1c1ccccc1 439.5, O-H in O (water) 496.4
Formed: C-O in OC1CCC1F 411.8, C-H in c1ccccc1 (benzene) 471.0
ΔH = 935.9 - 882.8 = 53.1 kJ/mol

Fc1ccc(C2CCC2C2CCC2)cc1 + F (hydrogen fluoride) -> FF (fluorine) + c1ccc(C2CCC2C2CCC2)cc1
Broken: F-C in Fc1ccc(C2CCC2C2CCC2)cc1 529.9, F-H in F (hydrogen fluoride) 570.3
Formed: F-F in FF (fluorine) 160.4, C-H in c1ccc(C2CCC2C2CCC2)cc1 472.2
ΔH = 1100.2 - 632.6 = 467.6 kJ/mol